Effects of one substituent (calculated, gas phase, 298.15 K, machine-learned potential, ±0.5 kcal/mol):

Bond dissociation enthalpy:

substituent	molecule	product	bond dissociation enthalpy (kcal/mol)
amino	Nc1ccc(O)[nH]1	NC1=CC=C(O)[N]1 + [H]	67.0
hydroxy	Oc1ccc(O)[nH]1	OC1=CC=C(O)[N]1 + [H]	67.1
acetamido	CC(=O)Nc1ccc(O)[nH]1	CC(=O)NC1=CC=C(O)[N]1 + [H]	72.2
chloro	Oc1ccc(Cl)[nH]1	OC1=CC=C(Cl)[N]1 + [H]	75.6
bromo	Oc1ccc(Br)[nH]1	OC1=CC=C(Br)[N]1 + [H]	76.4
tert-butyl	CC(C)(C)c1ccc(O)[nH]1	CC(C)(C)C1=CC=C(O)[N]1 + [H]	77.4
methyl	Cc1ccc(O)[nH]1	CC1=CC=C(O)[N]1 + [H]	77.4
hydroxymethyl	OCc1ccc(O)[nH]1	OCC1=CC=C(O)[N]1 + [H]	78.3
aminomethyl	NCc1ccc(O)[nH]1	NCC1=CC=C(O)[N]1 + [H]	79.2
H	Oc1ccc[nH]1	OC1=CC=C[N]1 + [H]	80.2
cyano	N#Cc1ccc(O)[nH]1	N#CC1=CC=C(O)[N]1 + [H]	82.1
methoxycarbonyl	COC(=O)c1ccc(O)[nH]1	COC(=O)C1=CC=C(O)[N]1 + [H]	85.9

Deprotonation enthalpy:

substituent	molecule	product	deprotonation enthalpy (kcal/mol)
nitro	CC(CO)CC[N+](=O)[O-]	CC(CO)C[CH-][N+](=O)[O-]	343.3
formyl	CC(CO)CCC=O	CC(CO)C[CH-]C=O	347.3
acetyl	CC(=O)CCC(C)CO	CC(=O)[CH-]CC(C)CO	352.2
carboxy	CC(CO)CCC(=O)O	CC(CO)C[CH-]C(=O)O	355.6
methylsulfonyl	CC(CO)CCS(C)(=O)=O	CC(CO)C[CH-]S(C)(=O)=O	358.5
methoxycarbonyl	COC(=O)CCC(C)CO	COC(=O)[CH-]CC(C)CO	359.6
carbamoyl	CC(CO)CCC(N)=O	CC(CO)C[CH-]C(N)=O	361.5
cyano	CC(CO)CCC#N	CC(CO)C[CH-]C#N	366.3

Proton affinity:

substituent	molecule	product	proton affinity (kcal/mol)
methylsulfonyl	CS(=O)(=O)c1ccc2ccc(C=O)cc2n1	CS(=O)(=O)c1ccc2ccc(C=O)cc2[nH+]1	215.5
carboxy	O=Cc1ccc2ccc(C(=O)O)nc2c1	O=Cc1ccc2ccc(C(=O)O)[nH+]c2c1	218.4
carbamoyl	NC(=O)c1ccc2ccc(C=O)cc2n1	NC(=O)c1ccc2ccc(C=O)cc2[nH+]1	219.4
H	O=Cc1ccc2cccnc2c1	O=Cc1ccc2ccc[nH+]c2c1	221.9
methylthio	CSc1ccc2ccc(C=O)cc2n1	CSc1ccc2ccc(C=O)cc2[nH+]1	223.6
methyl	Cc1ccc2ccc(C=O)cc2n1	Cc1ccc2ccc(C=O)cc2[nH+]1	225.8
hydroxymethyl	O=Cc1ccc2ccc(CO)nc2c1	O=Cc1ccc2ccc(CO)[nH+]c2c1	226.8
isopropyl	CC(C)c1ccc2ccc(C=O)cc2n1	CC(C)c1ccc2ccc(C=O)cc2[nH+]1	227.6
tert-butyl	CC(C)(C)c1ccc2ccc(C=O)cc2n1	CC(C)(C)c1ccc2ccc(C=O)cc2[nH+]1	229.3
acetamido	CC(=O)Nc1ccc2ccc(C=O)cc2n1	CC(=O)Nc1ccc2ccc(C=O)cc2[nH+]1	229.5
aminomethyl	NCc1ccc2ccc(C=O)cc2n1	NCc1ccc2ccc(C=O)cc2[nH+]1	233.2
dimethylamino	CN(C)c1ccc2ccc(C=O)cc2n1	CN(C)c1ccc2ccc(C=O)cc2[nH+]1	233.4